Calculated bonds broken and formed (gas phase, 298.15 K, bond dissociation enthalpies in kJ/mol, ±2 kJ/mol)

COC(=O)C1CCC(C2CC2)C1 + chloromethane, CCl -> methylcyclopropane, CC1CC1 + COC(=O)C1CCC(Cl)C1; broken C-C in COC(=O)C1CCC(C2CC2)C1 400.7, C-Cl in chloromethane, CCl 349.7; formed C-C in methylcyclopropane, CC1CC1 412.3, C-Cl in COC(=O)C1CCC(Cl)C1 349.9; ΔH 750.4 - 762.2 = -11.8 kJ/mol

CSCC(=O)OCF + ammonia, N -> CSCN + O=COCF; broken C-C in CSCC(=O)OCF 355.2, N-H in ammonia, N 448.6; formed C-N in CSCN 332.5, C-H in O=COCF 413.4; ΔH 803.8 - 745.9 = 57.9 kJ/mol